Acidities (calculated, gas phase, 298.15 K, from a machine-learned potential, ±2 kJ/mol)

**NCc1cccc2cc(N)[nH]c12**

ion formed	atom	deprotonation enthalpy (kJ/mol)
NCc1cccc2cc(N)[n-]c12	N	1443
[NH-]c1cc2cccc(CN)c2[nH]1	N	1491

**NCc1cccc2cc([N+](=O)[O-])[nH]c12**

ion formed	atom	deprotonation enthalpy (kJ/mol)
NCc1cccc2cc([N+](=O)[O-])[n-]c12	N	1386

**Nc1cc2cccc(-c3ccccc3)c2[nH]1**

ion formed	atom	deprotonation enthalpy (kJ/mol)
Nc1cc2cccc(-c3ccccc3)c2[n-]1	N	1437
[NH-]c1cc2cccc(-c3ccccc3)c2[nH]1	N	1476

**Nc1cc2cccc(C(=O)O)c2[nH]1**

ion formed	atom	deprotonation enthalpy (kJ/mol)
Nc1cc2cccc(C(=O)O)c2[n-]1	N	1390
Nc1cc2cccc(C(=O)[O-])c2[nH]1	O	1408
[NH-]c1cc2cccc(C(=O)O)c2[nH]1	N	1466

**Nc1cc2cccc(C(F)(F)F)c2[nH]1**

ion formed	atom	deprotonation enthalpy (kJ/mol)
Nc1cc2cccc(C(F)(F)F)c2[n-]1	N	1428
[NH-]c1cc2cccc(C(F)(F)F)c2[nH]1	N	1456

**Nc1cc2cccc(C3CC3)c2[nH]1**

ion formed	atom	deprotonation enthalpy (kJ/mol)
Nc1cc2cccc(C3CC3)c2[n-]1	N	1447
[NH-]c1cc2cccc(C3CC3)c2[nH]1	N	1486